**Torsional energies of CC#Cc1ccc(-c2ccccc2)[nH]1 (calculated, gas phase, the rest relaxed at each angle, atoms numbered as in the SMILES, hydrogens last, machine-learned potential, ±0.1 kcal/mol)**

C6-C7-C8-C9 angle (degrees): torsional energy (kcal/mol)
0: 0.2
30: 0.0
60: 1.5
90: 3.1
120: 1.4
150: 0.0
180: 0.2
210: 0.0
240: 1.4
270: 3.1
300: 1.5
330: 0.0